# Computed geometry and vibrations of C#CN1C[C@@]2(S(N)(=O)=O)[C@](C)(CCO)C[C@@]2(C)[C@@H](N)CS1, C13H23N3O3S2 (gas phase, Å, at the energy minimum)

Frequencies (harmonic, cm-1): 45, 69, 74, 82, 105, 118, 121, 133, 151, 187, 194, 210, 228, 237, 244, 260, 262, 268, 273, 284, 289, 314, 324, 338, 345, 384, 392, 399, 416, 427, 433, 462, 480, 490, 496, 502, 521, 537, 559, 607, 629, 660, 666, 681, 686, 714, 773, 828, 844, 863, 880, 886, 899, 912, 931, 943, 965, 998, 1008, 1016, 1033, 1064, 1087, 1102, 1110, 1117, 1122, 1138, 1158, 1171, 1174, 1178, 1210, 1222, 1237, 1241, 1265, 1279, 1290, 1294, 1316, 1347, 1365, 1372, 1380, 1387, 1397, 1406, 1417, 1418, 1445, 1456, 1472, 1478, 1491, 1498, 1500, 1529, 1532, 1558, 1596, 1645, 2178, 2984, 3018, 3038, 3038, 3042, 3049, 3054, 3071, 3093, 3116, 3118, 3128, 3130, 3139, 3145, 3168, 3177, 3458, 3467, 3511, 3606, 3607, 3857
Zero-point energy: 961.4 kJ/mol
Entropy at 298.15 K (vibrations below 60 cm^-1 counted as 60): 636.0 J/(mol K)
Rotational constants (GHz): 0.407, 0.251, 0.204

44
C13H23N3O3S2
H 2.56 1.39 -1.59
N 2.50 -0.41 1.31
H 1.11 -1.82 -0.04
H 1.02 3.11 0.50
C -3.11 -0.45 2.40
C -0.58 -1.70 1.71
H -2.96 0.22 4.22
C 0.81 -1.83 -4.35
C -2.45 -0.17 1.06
H 4.02 0.96 -0.68
H -2.93 -0.82 0.32
H -1.05 -2.55 1.21
H -0.72 1.82 -3.23
H -2.69 0.86 0.78
C -0.11 0.80 1.62
N -0.31 0.97 -2.85
H 2.56 1.67 0.96
H -3.06 -1.51 2.65
C 0.51 2.44 -0.20
H -0.23 -2.14 -1.17
C 2.20 0.76 0.47
N 1.46 -1.22 -1.97
O -1.96 -0.81 -2.14
H 0.48 0.53 2.50
H -0.95 -1.66 2.74
H -0.09 0.28 -3.56
C 2.97 0.69 -0.86
H 2.66 -0.13 2.26
C -0.18 -0.14 -0.36
C 0.68 1.01 0.31
H 0.49 -1.85 1.76
O -2.10 1.51 -1.29
H -0.73 1.66 1.88
O -2.48 0.33 3.40
H -4.17 -0.19 2.32
H -0.53 2.73 -0.24
C -0.93 -0.37 1.04
H 0.55 -2.17 -5.32
H 3.33 -0.88 0.98
C 0.53 -1.41 -0.86
H 0.95 2.60 -1.19
S 3.10 -0.93 -1.62
C 1.14 -1.57 -3.22
S -1.31 0.38 -1.69